## Calculated conformers of N#CN(C(=O)N(CC=O)c1nc(Cl)n[nH]1)c1nnon1 (gas phase, atoms numbered as in the SMILES, hydrogens last, ±0.004 eV)

| conformer | shape | ΔE (eV) |
| --- | --- | --- |
| 1 | C2-N3-C4-O5 129°; N3-C4-N6-C7 -24°; C4-N6-C7-C8 -58°; N6-C7-C8-O9 4°; C4-N6-C10-N11 179°; hydrogen bond N15-H···O5 2.05 Å | 0.000 |
| 2 | C2-N3-C4-O5 37°; N3-C4-N6-C7 22°; C4-N6-C7-C8 61°; N6-C7-C8-O9 -6°; C4-N6-C10-N11 -179°; hydrogen bond N15-H···O5 2.06 Å | 0.094 |
| 3 | C2-N3-C4-O5 -123°; N3-C4-N6-C7 14°; C4-N6-C7-C8 53°; N6-C7-C8-O9 -155°; C4-N6-C10-N11 -180°; hydrogen bond N15-H···O5 2.07 Å | 0.112 |
| 4 | C2-N3-C4-O5 28°; N3-C4-N6-C7 15°; C4-N6-C7-C8 -114°; N6-C7-C8-O9 164°; C4-N6-C10-N11 178°; hydrogen bond N15-H···O5 2.07 Å | 0.154 |
| 5 | C2-N3-C4-O5 29°; N3-C4-N6-C7 14°; C4-N6-C7-C8 122°; N6-C7-C8-O9 170°; C4-N6-C10-N11 174°; hydrogen bond N15-H···O5 2.09 Å | 0.197 |